**Calculated bond lengths and angles (isolated molecules, atoms numbered as in the SMILES, hydrogens last)**

**C=CS(=O)(=O)CCC(N)=O**

| bond | length (Å) |
| --- | --- |
| C1=C2 | 1.328 |
| C2-S3 | 1.757 |
| S3=O4 | 1.435 |
| S3=O5 | 1.439 |
| S3-C6 | 1.797 |
| C6-C7 | 1.517 |
| C7-C8 | 1.516 |
| C8-N9 | 1.356 |
| C8=O10 | 1.218 |

| angle | value (degrees) |
| --- | --- |
| C1-C2-S3 | 119.5 |
| C2-S3-O4 | 108.4 |
| C2-S3-O5 | 107.7 |
| C2-S3-C6 | 104.7 |
| O4-S3-O5 | 120.1 |
| O4-S3-C6 | 107.6 |
| O5-S3-C6 | 107.3 |
| S3-C6-C7 | 112.2 |
| C6-C7-C8 | 111.7 |
| C7-C8-N9 | 115.4 |
| C7-C8-O10 | 121.8 |
| N9-C8-O10 | 122.7 |

**C=CS(=O)(=O)CCC1CC1**

| bond | length (Å) |
| --- | --- |
| C1=C2 | 1.329 |
| C2-S3 | 1.759 |
| S3=O4 | 1.434 |
| S3=O5 | 1.435 |
| S3-C6 | 1.773 |
| C6-C7 | 1.521 |
| C7-C8 | 1.505 |
| C8-C9 | 1.500 |
| C9-C10 | 1.505 |
| C10-C8 | 1.502 |

| angle | value (degrees) |
| --- | --- |
| C1-C2-S3 | 120.2 |
| C2-S3-O4 | 107.3 |
| C2-S3-O5 | 108.3 |
| C2-S3-C6 | 103.6 |
| O4-S3-O5 | 120.5 |
| O4-S3-C6 | 107.7 |
| O5-S3-C6 | 108.2 |
| S3-C6-C7 | 113.7 |
| C6-C7-C8 | 111.1 |
| C7-C8-C9 | 119.2 |
| C7-C8-C10 | 118.8 |
| C9-C8-C10 | 60.2 |
| C8-C9-C10 | 60.0 |
| C9-C10-C8 | 59.8 |

**C=CS(=O)(=O)CCCl**

| bond | length (Å) |
| --- | --- |
| C1=C2 | 1.329 |
| C2-S3 | 1.756 |
| S3=O4 | 1.434 |
| S3=O5 | 1.433 |
| S3-C6 | 1.787 |
| C6-C7 | 1.511 |
| C7-Cl8 | 1.785 |

| angle | value (degrees) |
| --- | --- |
| C1-C2-S3 | 119.6 |
| C2-S3-O4 | 107.7 |
| C2-S3-O5 | 108.3 |
| C2-S3-C6 | 106.1 |
| O4-S3-O5 | 120.8 |
| O4-S3-C6 | 107.1 |
| O5-S3-C6 | 106.0 |
| S3-C6-C7 | 114.8 |
| C6-C7-Cl8 | 112.3 |

**C=CS(=O)(=O)CCS**

| bond | length (Å) |
| --- | --- |
| C1=C2 | 1.329 |
| C2-S3 | 1.758 |
| S3=O4 | 1.433 |
| S3=O5 | 1.435 |
| S3-C6 | 1.779 |
| C6-C7 | 1.517 |
| C7-S8 | 1.812 |

| angle | value (degrees) |
| --- | --- |
| C1-C2-S3 | 120.2 |
| C2-S3-O4 | 107.5 |
| C2-S3-O5 | 108.4 |
| C2-S3-C6 | 103.5 |
| O4-S3-O5 | 120.7 |
| O4-S3-C6 | 107.6 |
| O5-S3-C6 | 107.9 |
| S3-C6-C7 | 112.7 |
| C6-C7-S8 | 112.4 |

**C=CS(=O)(=O)CCS(C)(=O)=O**

| bond | length (Å) |
| --- | --- |
| C1=C2 | 1.329 |
| C2-S3 | 1.754 |
| S3=O4 | 1.434 |
| S3=O5 | 1.434 |
| S3-C6 | 1.779 |
| C6-C7 | 1.520 |
| C7-S8 | 1.779 |
| S8-C9 | 1.764 |
| S8=O10 | 1.434 |
| S8=O11 | 1.434 |

| angle | value (degrees) |
| --- | --- |
| C1-C2-S3 | 119.9 |
| C2-S3-O4 | 108.0 |
| C2-S3-O5 | 108.9 |
| C2-S3-C6 | 103.1 |
| O4-S3-O5 | 120.3 |
| O4-S3-C6 | 107.6 |
| O5-S3-C6 | 107.6 |
| S3-C6-C7 | 108.0 |
| C6-C7-S8 | 108.2 |
| C7-S8-C9 | 103.1 |
| C7-S8-O10 | 107.8 |
| C7-S8-O11 | 107.8 |
| C9-S8-O10 | 108.5 |
| C9-S8-O11 | 108.5 |